**Tautomeric equilibria (calculated, gas phase, 298.15 K, ±0.7 kcal/mol)**

tautomer A,tautomer B,ΔH (A to B) (kcal/mol),ΔG (A to B) (kcal/mol)
C=C(O)c1ccc2cccc(C(C)=O)c2c1,CC(=O)c1ccc2cccc(C(C)=O)c2c1,-13.0,-13.3
C=C(O)c1cccc2ccc(C(C)=O)cc12,CC(=O)c1ccc2cccc(C(C)=O)c2c1,-11.6,-11.8
C=C(O)c1ccc2cccc(C(=C)O)c2c1,CC(=O)c1ccc2cccc(C(C)=O)c2c1,-24.4,-24.7